Isomers of C6H4F3NO2S (computed, gas phase, 298.15 K, ±0.6 kcal/mol)

isomer,enthalpy above the lowest of these (kcal/mol)
COC(=O)c1csc(C(F)(F)F)n1,3.0
CC(=O)Oc1csc(C(F)(F)F)n1,0.0